Effects of one substituent (calculated, isolated molecules, 298.15 K, ±2 kJ/mol)

Bond dissociation enthalpy:

substituent	molecule	product	bond dissociation enthalpy (kJ/mol)
isopropyl	CC(C)CNCC(F)(F)F	CC(C)C[N]CC(F)(F)F + [H]	396.4
H	CNCC(F)(F)F	C[N]CC(F)(F)F + [H]	398.9
carbamoyl	NC(=O)CNCC(F)(F)F	NC(=O)C[N]CC(F)(F)F + [H]	399.5
benzyl	FC(F)(F)CNCCc1ccccc1	FC(F)(F)C[N]CCc1ccccc1 + [H]	401.3
formyl	O=CCNCC(F)(F)F	O=CC[N]CC(F)(F)F + [H]	406.2
acetyl	CC(=O)CNCC(F)(F)F	CC(=O)C[N]CC(F)(F)F + [H]	407.8
acetamido	CC(=O)NCNCC(F)(F)F	CC(=O)NC[N]CC(F)(F)F + [H]	411.2
methoxycarbonyl	COC(=O)CNCC(F)(F)F	COC(=O)C[N]CC(F)(F)F + [H]	411.3

substituent	molecule	product	bond dissociation enthalpy (kJ/mol)
trimethylsilyl	C[Si](C)(C)C(CC=O)CCCO	C[Si](C)(C)[CH]CC=O + [CH2]CCO	355.7
methoxy	COC(CC=O)CCCO	CO[CH]CC=O + [CH2]CCO	357.7
methoxymethyl	COCC(CC=O)CCCO	COC[CH]CC=O + [CH2]CCO	367.2
H	O=CCCCCCO	[CH2]CC=O + [CH2]CCO	372.8
cyanomethyl	N#CCC(CC=O)CCCO	N#CC[CH]CC=O + [CH2]CCO	377.6
fluoromethyl	O=CCC(CF)CCCO	O=CC[CH]CF + [CH2]CCO	380.0

Proton affinity:

substituent	molecule	product	proton affinity (kJ/mol)
trifluoromethyl	C=CC[SiH2]OCC(F)(F)F	C=CC[SiH2][OH+]CC(F)(F)F	787.6
methylthio	C=CC[SiH2]OCSC	C=CC[SiH2][OH+]CSC	823.9
H	C=CC[SiH2]OC	C=CC[SiH2][OH+]C	828.1
silyl	C=CC[SiH2]OC[SiH3]	C=CC[SiH2][OH+]C[SiH3]	831.4
dimethylphosphino	C=CC[SiH2]OCP(C)C	C=CC[SiH2][OH+]CP(C)C	845.0
dihydroxyboryl	C=CC[SiH2]OCB(O)O	C=CC[SiH2][OH+]CB(O)O	849.8
4-methylphenyl	C=CC[SiH2]OCc1ccc(C)cc1	C=CC[SiH2][OH+]Cc1ccc(C)cc1	858.1
methoxymethyl	C=CC[SiH2]OCCOC	C=CC[SiH2][OH+]CCOC	859.4